# Bonds broken and formed, computed (isolated molecules, 298.15 K, bond dissociation enthalpies in kJ/mol, from a machine-learned potential, ±2 kJ/mol)

CC(CCl)C(F)(F)F + [H][H] → CC(CCl)C(F)F + F: ΔH -28.8 kJ/mol
  broken: C-F in CC(CCl)C(F)(F)F 533.0, H-H in [H][H] 435.4
  formed: C-H in CC(CCl)C(F)F 426.9, F-H in F 570.3

CC(CCl)OS(=O)(=O)O + ClCl → Cl + CC(Cl)(CCl)OS(=O)(=O)O: ΔH -109.6 kJ/mol
  broken: H-C in CC(CCl)OS(=O)(=O)O 406.5, Cl-Cl in ClCl 242.0
  formed: H-Cl in Cl 431.1, C-Cl in CC(Cl)(CCl)OS(=O)(=O)O 327.0